Relaxed molecules: calculated positions (Å); atoms in the order of the SMILES, hydrogens last

O=[N+]([O-])c1ccc([C@@H](F)CCl)cc1

Double bond: O1=N2
Aromatic bonds: C4:C5, C4:C13, C5:C6, C6:C7, C7:C12, C12:C13

{"atoms": ["O", "N", "O", "C", "C", "C", "C", "C", "F", "C", "Cl", "C", "C", "H", "H", "H", "H", "H", "H", "H"],
 "positions": [[0.98, 3.943, -1.247], [1.624, 2.906, -1.22], [2.75, 2.771, -1.673], [0.998, 1.732, -0.598], [-0.282, 1.853, -0.079], [-0.869, 0.738, 0.502], [-0.177, -0.471, 0.564], [-0.833, -1.686, 1.153], [-1.705, -1.301, 2.164], [-1.679, -2.463, 0.158], [-0.649, -3.228, -1.07], [1.113, -0.558, 0.045], [1.71, 0.545, -0.548], [-0.793, 2.801, -0.133], [-1.861, 0.81, 0.922], [-0.087, -2.346, 1.597], [-2.376, -1.801, -0.351], [-2.22, -3.249, 0.674], [1.652, -1.494, 0.098], [2.706, 0.501, -0.96]]}

CC(C)(C)[C@@H]1C[C@H]1C(N)=O

Double bond: C8=O10

{"atoms": ["C", "C", "C", "C", "C", "C", "C", "C", "N", "O", "H", "H", "H", "H", "H", "H", "H", "H", "H", "H", "H", "H", "H", "H", "H"],
 "positions": [[1.537, -0.024, -1.359], [0.389, -0.844, -0.775], [0.941, -1.809, 0.273], [-0.273, -1.637, -1.903], [-0.682, 0.009, -0.119], [-1.058, 1.376, -0.573], [-0.346, 1.199, 0.751], [-1.162, 1.37, 1.982], [-0.479, 1.816, 3.073], [-2.35, 1.106, 2.026], [2.059, 0.551, -0.594], [2.265, -0.695, -1.816], [1.191, 0.661, -2.132], [1.687, -2.472, -0.168], [0.144, -2.423, 0.692], [1.411, -1.262, 1.092], [0.446, -2.308, -2.375], [-0.667, -0.965, -2.666], [-1.099, -2.238, -1.521], [-1.513, -0.564, 0.277], [-2.1, 1.65, -0.508], [-0.488, 1.838, -1.364], [0.689, 1.508, 0.8], [0.464, 2.142, 3.001], [-1.004, 2.016, 3.904]]}

CC(=O)[C@@H](O)[C@@H](O)C[N+](=O)[O-]

Double bonds: C2=O3, N9=O10

{"atoms": ["C", "C", "O", "C", "O", "C", "O", "C", "N", "O", "O", "H", "H", "H", "H", "H", "H", "H", "H", "H"],
 "positions": [[2.389, -0.701, -1.248], [1.753, 0.58, -0.811], [2.002, 1.648, -1.331], [0.768, 0.582, 0.361], [0.536, 1.903, 0.763], [-0.57, -0.068, -0.016], [-0.336, -1.432, -0.282], [-1.53, 0.122, 1.142], [-2.917, -0.332, 0.805], [-3.805, 0.01, 1.559], [-3.075, -1.035, -0.19], [2.844, -1.196, -0.391], [1.627, -1.376, -1.629], [3.137, -0.491, -2.007], [1.206, 0.008, 1.185], [0.97, 2.451, 0.09], [-0.966, 0.446, -0.897], [-1.187, -1.803, -0.537], [-1.616, 1.162, 1.437], [-1.231, -0.481, 1.997]]}